**Tautomeric equilibria (computed, gas phase, 298.15 K, from a machine-learned potential, ±0.03 eV)**

| tautomer A | tautomer B | ΔH (A to B) (eV) | ΔG (A to B) (eV) |
| --- | --- | --- | --- |
| C=C(O)Nc1ccc2c(CC)c[nH]c2c1 | CCc1c[nH]c2cc(NC(C)=O)ccc12 | -1.086 | -1.109 |
| CCc1c[nH]c2cc(N=C(C)O)ccc12 | CCc1c[nH]c2cc(NC(C)=O)ccc12 | -0.483 | -0.502 |